Heats of reaction, computed (gas phase, 298.15 K, ±0.8 kcal/mol):

reaction	ΔH (kcal/mol)	Gibbs energy of reaction (kcal/mol)
CSc1cc(C(N)=O)cc(O)n1 + O[N+](=O)[O-] = CSc1cc(C(N)=O)c([N+](=O)[O-])c(O)n1 + O	-24.4	-22.4
CSc1cc(C(N)=O)cc(O)n1 + O = CSc1cc(C(=O)O)cc(O)n1 + N	0.7	0.9
CSc1cc(C(N)=O)cc(O)n1 + OO = CS(=O)c1cc(C(N)=O)cc(O)n1 + O	-49.3	-47.8
CSc1cc(C(N)=O)cc(O)n1 + ClCl = CSc1nc(O)cc(C(N)=O)c1Cl + Cl	-25.6	-24.7